Isomers, computed (gas phase, 298.15 K)

C11H15N (±0.2 kcal/mol)

isomer: ΔH relative to the lowest isomer listed (kcal/mol)
CC(C)C/C=C/c1ccncc1: 0.0
CC(C)C/C=C\c1ccncc1: 2.0

C15H22F3NO (±0.9 kcal/mol)

CC(=O)[C@@]1(C#N)CCCC[C@H](C(F)(F)F)C[C@@H]1C(C)C: 0.0
ON[C@@H]1CCC[C@@H](C#C[C@H]2CCC[C@H](C(F)(F)F)C2)C1: 51.3

C10H12O2S (±0.6 kcal/mol)

C[S@@](=O)/C=C(\c1ccco1)C1CC1: 48.2
COc1ccc([C@@H](C=O)CS)cc1: 0.0

C9H14S (±0.2 kcal/mol)

C#CC[C@@H]1CC[C@H](SC)C1: 0.4
C#CC[C@@H]1CC[C@@H](SC)C1: 0.0